# Bond lengths and angles (computed, isolated molecules, atoms numbered as in the SMILES, hydrogens last)

## N#CCCC[C@H](Cl)Br

| bond | length (Å) |
| --- | --- |
| N1#C2 | 1.156 |
| C2-C3 | 1.464 |
| C3-C4 | 1.530 |
| C4-C5 | 1.520 |
| C5-C6 | 1.514 |
| C6-Cl7 | 1.771 |
| C6-Br8 | 1.947 |
| C3-H9 | 1.089 |
| C3-H10 | 1.090 |
| C4-H11 | 1.089 |
| C4-H12 | 1.089 |
| C5-H13 | 1.093 |
| C5-H14 | 1.092 |
| C6-H15 | 1.083 |

| angle | value (degrees) |
| --- | --- |
| N1-C2-C3 | 178.2 |
| C2-C3-C4 | 112.1 |
| C3-C4-C5 | 111.8 |
| C4-C5-C6 | 114.9 |
| C5-C6-Cl7 | 111.9 |
| C5-C6-Br8 | 111.4 |
| Cl7-C6-Br8 | 110.3 |

## N#Cc1ccc([C@H](Br)CCN)cc1

| bond | length (Å) |
| --- | --- |
| N1#C2 | 1.158 |
| C2-C3 | 1.434 |
| C3:C4 | 1.394 |
| C4:C5 | 1.389 |
| C5:C6 | 1.393 |
| C6-C7 | 1.499 |
| C7-Br8 | 1.964 |
| C7-C9 | 1.522 |
| C9-C10 | 1.523 |
| C10-N11 | 1.463 |
| C6:C12 | 1.396 |
| C12:C13 | 1.385 |
| C13:C3 | 1.398 |
| C4-H14 | 1.080 |
| C5-H15 | 1.081 |
| C7-H16 | 1.084 |
| C9-H17 | 1.092 |
| C9-H18 | 1.091 |
| C10-H19 | 1.091 |
| C10-H20 | 1.095 |
| N11-H21 | 1.012 |
| N11-H22 | 1.010 |
| C12-H23 | 1.082 |
| C13-H24 | 1.080 |

| angle | value (degrees) |
| --- | --- |
| N1-C2-C3 | 179.7 |
| C2-C3-C4 | 119.9 |
| C2-C3-C13 | 119.9 |
| C4-C3-C13 | 120.2 |
| C3-C4-C5 | 119.6 |
| C4-C5-C6 | 120.7 |
| C5-C6-C7 | 119.2 |
| C5-C6-C12 | 119.3 |
| C7-C6-C12 | 121.4 |
| C6-C7-Br8 | 110.2 |
| C6-C7-C9 | 113.3 |
| Br8-C7-C9 | 108.7 |
| C7-C9-C10 | 111.8 |
| C9-C10-N11 | 110.3 |